# Computed isomers of C10H11NO2 (gas phase, 298.15 K, from a machine-learned potential, ±0.01 eV)

isomer: ΔH relative to the lowest isomer listed (eV)
- O=C(O)C/C=N/Cc1ccccc1: 0.000
- O=C(O)C/C=N\Cc1ccccc1: 0.189